## Reaction enthalpies from bond strengths (computed, gas phase, 298.15 K, bond dissociation enthalpies in kJ/mol, ±2 kJ/mol)

CN(C)CC(O)CN + CCl → C + CN(C)CC(O)(Cl)CN
Broken: H-C in CN(C)CC(O)CN 391.1, C-Cl in CCl 349.7
Formed: H-C in C 438.0, C-Cl in CN(C)CC(O)(Cl)CN 352.2
ΔH = 740.8 - 790.2 = -49.4 kJ/mol

Oc1ccccc1 + Br → Oc1cccc(Br)c1 + [H][H]
Broken: C-H in Oc1ccccc1 471.2, Br-H in Br 364.7
Formed: C-Br in Oc1cccc(Br)c1 342.9, H-H in [H][H] 435.4
ΔH = 835.9 - 778.3 = 57.6 kJ/mol